**Bond lengths and angles of c1nnc2ccc(O[C@@H]3CSC[C@H]4CCNC[C@H]43)cc2n1, calculated (gas phase, atoms numbered as in the SMILES, hydrogens last)**

| bond | length (Å) |
| --- | --- |
| C1:N2 | 1.358 |
| N2:N3 | 1.306 |
| N3:C4 | 1.352 |
| C4:C5 | 1.420 |
| C5:C6 | 1.360 |
| C6:C7 | 1.428 |
| C7-O8 | 1.348 |
| O8-C9 | 1.438 |
| C9-C10 | 1.520 |
| C10-S11 | 1.800 |
| S11-C12 | 1.806 |
| C12-C13 | 1.525 |
| C13-C14 | 1.529 |
| C14-C15 | 1.520 |
| C15-N16 | 1.457 |
| N16-C17 | 1.456 |
| C17-C18 | 1.527 |
| C7:C19 | 1.374 |
| C19:C20 | 1.414 |
| C20:N21 | 1.353 |
| N21:C1 | 1.314 |
| C20:C4 | 1.412 |
| C18-C9 | 1.524 |
| C18-C13 | 1.539 |

| angle | value (degrees) |
| --- | --- |
| N2-C1-N21 | 127.8 |
| C1-N2-N3 | 118.1 |
| N2-N3-C4 | 118.6 |
| N3-C4-C5 | 118.9 |
| N3-C4-C20 | 121.5 |
| C5-C4-C20 | 119.6 |
| C4-C5-C6 | 119.4 |
| C5-C6-C7 | 120.9 |
| C6-C7-O8 | 113.3 |
| C6-C7-C19 | 120.9 |
| O8-C7-C19 | 125.8 |
| C7-O8-C9 | 118.9 |
| O8-C9-C10 | 108.6 |
| O8-C9-C18 | 105.4 |